**Calculated binding of pairs of molecules (isolated molecules, best geometry found, against the relaxed molecules far apart, machine-learned potential, ±0.004 eV)**

pair: energy gained on contact (eV)
C[S@@](=O)C=O with CF: 0.219
CO[C@@H](O)CS with Fc1ccccc1: 0.156
[SH-] with O=C=O: 0.346
C/N=N/COC with Br: 0.260
S with O=C=O: 0.074
O=CCF with C: 0.060
CC=C=CSC with NC=O: 0.246
C with [SiH4]: 0.034